**Computed electron affinities of radicals (isolated molecules, 298.15 K, ±1.9 kJ/mol)**

radical,anion,electron affinity (kJ/mol)
CS[CH]C(=O)OC[SiH3],CS[CH-]C(=O)OC[SiH3],181.8